Isomers (calculated, isolated molecules, 298.15 K, machine-learned potential, ±1.3 kJ/mol)

C5H11NO

| isomer | enthalpy above the lowest of these (kJ/mol) |
| --- | --- |
| CC[C@H](N)CC=O | 0 |
| CC/N=C/CCO | 35 |
| C=C(C)[C@H](N)CO | 42 |
| C/N=C/CCCO | 46 |
| CCC/C(C)=N/O | 107 |

C16H16O

| isomer | enthalpy above the lowest of these (kJ/mol) |
| --- | --- |
| c1ccc(C[C@H]2O[C@@H]2Cc2ccccc2)cc1 | 0 |
| c1ccc(C[C@H]2O[C@H]2Cc2ccccc2)cc1 | 9 |